Tautomeric equilibria (computed, gas phase, 298.15 K, ±0.5 kcal/mol):

tautomer A: tautomer B; ΔH (A to B) (kcal/mol); ΔG (A to B) (kcal/mol)
- CC(C)CNC(=O)CC=O: CC(C)CNC(=O)C=CO; -2.4; -1.5
- CC(C)CNC(=O)CC=O: CC(C)CN=C(O)CC=O; 14.3; 14.6
- CC(C)CNC(=O)CC=O: CC(C)CN=C(O)C=CO; 11.8; 13.0
- CC(C)CNC(=O)CC=O: CC(C)CNC(O)=CC=O; 3.0; 4.1